# Bond strengths, computed (isolated molecules, 298.15 K, some bonds left out, ±0.5 kcal/mol)

## CCc1ccc2c(S(C)(=O)=O)c[nH]c2c1

bond: radicals formed; bond dissociation enthalpy (kcal/mol)
- C-S: CCc1ccc2c([S](=O)=O)c[nH]c2c1 + methyl radical, [CH3]; 72.2
- C-C: methyl radical, [CH3] + [CH2]c1ccc2c(S(C)(=O)=O)c[nH]c2c1; 77.1
- C-H: C[CH]c1ccc2c(S(C)(=O)=O)c[nH]c2c1 + hydrogen atom, [H]; 86.8
- C-S: CCc1ccc2[c]c[nH]c2c1 + C[S](=O)=O; 92.4
- N-H: CCc1ccc2c(c1)[N]C=C2S(C)(=O)=O + hydrogen atom, [H]; 95.3
- C-H: [CH2]Cc1ccc2c(S(C)(=O)=O)c[nH]c2c1 + hydrogen atom, [H]; 101.6
- C-C: ethyl radical, [CH2]C + CS(=O)(=O)c1c[nH]c2c[c]ccc12; 102.7
- C-H: [CH2]S(=O)(=O)c1c[nH]c2cc(CC)ccc12 + hydrogen atom, [H]; 103.9
- C-H: CCc1[c]cc2c(S(C)(=O)=O)c[nH]c2c1 + hydrogen atom, [H]; 113.1
- C-H: CCc1[c]c2[nH]cc(S(C)(=O)=O)c2cc1 + hydrogen atom, [H]; 113.7
- C-H: CCc1c[c]c2c(S(C)(=O)=O)c[nH]c2c1 + hydrogen atom, [H]; 114.3
- C-H: CCc1ccc2c(S(C)(=O)=O)[c][nH]c2c1 + hydrogen atom, [H]; 121.5

## C=CCOC(=O)CC(=O)O

- C-O: allyl radical, [CH2]C=C + [O]C(=O)CC(=O)O; 76.2
- C-H: C=C[CH]OC(=O)CC(=O)O + hydrogen atom, [H]; 84.5
- C-C: [CH2]C(=O)OCC=C + O=[C]O; 86.9
- C-C: C=CCO[C]=O + [CH2]C(=O)O; 87.4
- C-H: C=CCOC(=O)[CH]C(=O)O + hydrogen atom, [H]; 93.2
- C-C: vinyl radical, [CH]=C + [CH2]OC(=O)CC(=O)O; 100.6
- C-O: C=CC[O] + O=[C]CC(=O)O; 101.1
- C-O: C=CCOC(=O)C[C]=O + hydroxyl radical, [OH]; 109.9
- C-H: C=[C]COC(=O)CC(=O)O + hydrogen atom, [H]; 110.0
- O-H: C=CCOC(=O)CC([O])=O + hydrogen atom, [H]; 111.1
- C-H: [CH]=CCOC(=O)CC(=O)O + hydrogen atom, [H]; 111.8

## c1ccnnc1

- C-H: [c]1cccnn1 + hydrogen atom, [H]; 108.7
- C-H: [c]1ccnnc1 + hydrogen atom, [H]; 111.2

## S=C=NCc1ccco1

- C-N: [N]=C=S + [CH2]c1ccco1; 56.6
- C-H: S=C=N[CH]c1ccco1 + hydrogen atom, [H]; 78.3
- C-C: [CH2]N=C=S + [c]1ccco1; 100.9
- C-H: S=C=NCc1[c]cco1 + hydrogen atom, [H]; 120.2
- C-H: S=C=NCc1c[c]co1 + hydrogen atom, [H]; 120.2
- C-H: S=C=NCc1cc[c]o1 + hydrogen atom, [H]; 120.2

## C#CCNCN

- C-N: C#C[CH2] + [NH]CN; 70.2
- C-N: C#CC[NH] + [CH2]N; 79.8
- C-H: C#C[CH]NCN + hydrogen atom, [H]; 81.1
- C-N: C#CCN[CH2] + amino radical, [NH2]; 82.2
- C-H: C#CCN[CH]N + hydrogen atom, [H]; 93.0
- N-H: C#CC[N]CN + hydrogen atom, [H]; 96.4
- N-H: C#CCNC[NH] + hydrogen atom, [H]; 100.6
- C-C: [C]#C + [CH2]NCN; 116.8
- C-H: [C]#CCNCN + hydrogen atom, [H]; 132.6

## C#Cc1cccc(OCCc2ccccc2)c1

- C-O: C#Cc1cccc([O])c1 + [CH2]Cc1ccccc1; 69.2
- C-C: C#Cc1cccc(O[CH2])c1 + benzyl radical, [CH2]c1ccccc1; 76.7
- C-H: C#Cc1cccc(OC[CH]c2ccccc2)c1 + hydrogen atom, [H]; 89.9
- C-H: C#Cc1cccc(O[CH]Cc2ccccc2)c1 + hydrogen atom, [H]; 96.8
- C-O: C#Cc1c[c]ccc1 + [O]CCc1ccccc1; 102.4
- C-C: C#Cc1cccc(OC[CH2])c1 + phenyl radical, [c]1ccccc1; 103.9
- C-H: C#Cc1cccc(OCCc2c[c]ccc2)c1 + hydrogen atom, [H]; 112.6
- C-H: C#Cc1cccc(OCCc2[c]cccc2)c1 + hydrogen atom, [H]; 112.6
- C-H: C#Cc1c[c]cc(OCCc2ccccc2)c1 + hydrogen atom, [H]; 112.9
- C-H: C#Cc1cccc(OCCc2cc[c]cc2)c1 + hydrogen atom, [H]; 113.0
- C-H: C#Cc1cc[c]c(OCCc2ccccc2)c1 + hydrogen atom, [H]; 113.1
- C-H: C#Cc1[c]c(OCCc2ccccc2)ccc1 + hydrogen atom, [H]; 114.0
- C-H: C#Cc1[c]ccc(OCCc2ccccc2)c1 + hydrogen atom, [H]; 114.9
- C-H: [C]#Cc1cccc(OCCc2ccccc2)c1 + hydrogen atom, [H]; 130.2
- C-C: [C]#C + [c]1cccc(OCCc2ccccc2)c1; 139.5

## CN(C)N1CC(N)CC1=O

- C-N: methyl radical, [CH3] + C[N]N1CC(N)CC1=O; 67.3
- N-N: C[N]C + NC1C[N]C(=O)C1; 69.4
- C-N: CN(C)N1C[CH]CC1=O + amino radical, [NH2]; 84.8
- C-H: CN(C)N1C[C](N)CC1=O + hydrogen atom, [H]; 91.2
- C-H: CN(C)N1[CH]C(N)CC1=O + hydrogen atom, [H]; 93.0
- C-H: [CH2]N(C)N1CC(N)CC1=O + hydrogen atom, [H]; 95.7
- C-H: CN(C)N1CC(N)[CH]C1=O + hydrogen atom, [H]; 96.1
- N-H: CN(C)N1CC([NH])CC1=O + hydrogen atom, [H]; 100.6

## COc1ccc(CC(NC(C)=O)(OC)OC)cc1

- C-O: methyl radical, [CH3] + COC(Cc1ccc([O])cc1)(NC(C)=O)OC; 61.2
- C-C: [CH2]c1ccc(OC)cc1 + CO[C](NC(C)=O)OC; 73.9
- C-O: COc1ccc(CC([O])(NC(C)=O)OC)cc1 + methyl radical, [CH3]; 83.7
- C-C: COc1ccc(CC(N[C]=O)(OC)OC)cc1 + methyl radical, [CH3]; 85.2
- C-O: CO[C](Cc1ccc(OC)cc1)NC(C)=O + methoxy radical, C[O]; 88.3
- C-H: COc1ccc([CH]C(NC(C)=O)(OC)OC)cc1 + hydrogen atom, [H]; 89.2
- C-N: COc1ccc(CC([NH])(OC)OC)cc1 + acetyl radical, C[C]=O; 94.3
- C-N: CO[C](Cc1ccc(OC)cc1)OC + CC([NH])=O; 95.1
- C-H: [CH2]C(=O)NC(Cc1ccc(OC)cc1)(OC)OC + hydrogen atom, [H]; 95.9
- C-H: [CH2]OC(Cc1ccc(OC)cc1)(NC(C)=O)OC + hydrogen atom, [H]; 96.4
- C-O: methoxy radical, C[O] + COC(Cc1cc[c]cc1)(NC(C)=O)OC; 99.0
- C-C: COc1cc[c]cc1 + [CH2]C(NC(C)=O)(OC)OC; 104.2
- N-H: COc1ccc(CC([N]C(C)=O)(OC)OC)cc1 + hydrogen atom, [H]; 108.4
- C-H: COc1c[c]c(CC(NC(C)=O)(OC)OC)cc1 + hydrogen atom, [H]; 110.6
- C-H: COc1[c]cc(CC(NC(C)=O)(OC)OC)cc1 + hydrogen atom, [H]; 112.0